Calculated positions (Å), relaxed molecules. Atoms in the order of the SMILES, hydrogens last

C1: at (-1.635, 1.645, -2.510)
C2: at (-1.032, 1.134, -1.429)
C3: at (0.310, 0.583, -1.462)
C4: at (0.953, -0.048, -0.456)
C5: at (2.392, -0.454, -0.601)
C6: at (0.304, -0.379, 0.817)
C7: at (-0.955, -0.878, 1.043)
C8: at (-1.231, -1.103, 2.417)
C9: at (-0.175, -0.779, 3.220)
S10: at (1.155, -0.208, 2.311)
H11: at (-2.623, 2.078, -2.450)
H12: at (-1.151, 1.640, -3.478)
H13: at (-1.545, 1.154, -0.475)
H14: at (0.856, 0.726, -2.388)
H15: at (2.775, -0.177, -1.580)
H16: at (2.508, -1.529, -0.463)
H17: at (3.010, 0.033, 0.156)
H18: at (-1.644, -1.101, 0.243)
H19: at (-2.165, -1.492, 2.792)
H20: at (-0.109, -0.845, 4.293)

SMILES: C=C/C=C(/C)c1cccs1

---

C1: at (-3.046, 2.362, 0.459)
N2: at (-1.985, 1.396, 0.673)
C3: at (-1.180, 1.144, -0.288)
C4: at (-1.252, 1.795, -1.647)
C5: at (-0.112, 0.139, -0.038)
C6: at (0.571, -0.486, -1.081)
C7: at (1.546, -1.443, -0.820)
C8: at (1.877, -1.793, 0.485)
C9: at (2.915, -2.841, 0.771)
C10: at (1.195, -1.160, 1.527)
C11: at (0.215, -0.215, 1.274)
H12: at (-3.590, 2.197, -0.474)
H13: at (-3.749, 2.295, 1.284)
H14: at (-2.647, 3.379, 0.441)
H15: at (-1.601, 2.821, -1.561)
H16: at (-1.951, 1.260, -2.291)
H17: at (-0.282, 1.803, -2.135)
H18: at (0.340, -0.243, -2.110)
H19: at (2.060, -1.919, -1.646)
H20: at (3.468, -2.605, 1.679)
H21: at (3.624, -2.928, -0.050)
H22: at (2.449, -3.817, 0.914)
H23: at (1.443, -1.410, 2.551)
H24: at (-0.313, 0.268, 2.083)

SMILES: C/N=C(\C)c1ccc(C)cc1

---

N1: at (-3.185, 2.686, -0.988)
C2: at (-2.506, 2.135, -1.743)
C3: at (-1.669, 1.443, -2.719)
C4: at (-0.800, 0.372, -2.103)
N5: at (-0.385, -0.580, -2.941)
C6: at (0.402, -1.512, -2.399)
C7: at (0.768, -1.500, -1.063)
C8: at (0.288, -0.452, -0.281)
C9: at (0.599, -0.314, 1.157)
C10: at (-0.206, 0.480, 1.971)
C11: at (0.104, 0.581, 3.320)
N12: at (1.141, -0.035, 3.897)
C13: at (1.911, -0.785, 3.105)
C14: at (1.685, -0.957, 1.745)
N15: at (-0.506, 0.486, -0.815)
H16: at (-1.027, 2.175, -3.211)
H17: at (-2.293, 0.994, -3.488)
H18: at (0.740, -2.297, -3.063)
H19: at (1.384, -2.284, -0.653)
H20: at (-1.053, 1.004, 1.552)
H21: at (-0.509, 1.187, 3.973)
H22: at (2.753, -1.269, 3.580)
H23: at (2.365, -1.565, 1.166)

SMILES: N#CCc1nccc(-c2ccncc2)n1

---

O1: at (0.203, -0.120, 2.996)
C2: at (-0.042, -0.450, 1.847)
C3: at (-0.650, -1.735, 1.495)
C4: at (-0.901, -2.040, 0.218)
O5: at (-0.622, -1.207, -0.824)
C6: at (-0.065, -0.027, -0.535)
O7: at (0.106, 0.602, -1.730)
C8: at (0.677, 1.837, -1.768)
F9: at (0.713, 2.196, -3.031)
F10: at (1.913, 1.829, -1.287)
F11: at (-0.024, 2.733, -1.086)
C12: at (0.241, 0.404, 0.697)
H13: at (-0.894, -2.435, 2.277)
H14: at (-1.344, -2.955, -0.135)
H15: at (0.690, 1.368, 0.867)

SMILES: O=c1ccoc(OC(F)(F)F)c1

---

N1: at (-3.377, 1.981, 4.207)
C2: at (-2.657, 1.381, 3.528)
C3: at (-1.764, 0.640, 2.685)
C4: at (-2.179, 0.235, 1.415)
C5: at (-1.311, -0.481, 0.605)
C6: at (-0.026, -0.807, 1.041)
C7: at (0.928, -1.535, 0.140)
C8: at (1.702, -0.566, -0.764)
C9: at (2.755, -1.293, -1.585)
O10: at (3.012, -2.463, -1.465)
C11: at (0.819, 0.221, -1.666)
C12: at (0.541, 1.542, -1.790)
C13: at (-0.440, 1.653, -2.829)
C14: at (-0.680, 0.390, -3.252)
O15: at (0.080, -0.501, -2.557)
C16: at (0.375, -0.396, 2.314)
C17: at (-0.482, 0.321, 3.136)
H18: at (-3.174, 0.482, 1.074)
H19: at (-1.634, -0.794, -0.380)
H20: at (0.393, -2.244, -0.492)
H21: at (1.647, -2.109, 0.724)
H22: at (2.242, 0.163, -0.149)
H23: at (3.287, -0.661, -2.317)
H24: at (0.969, 2.336, -1.204)
H25: at (-0.902, 2.549, -3.204)
H26: at (-1.320, -0.028, -4.006)
H27: at (1.365, -0.648, 2.668)
H28: at (-0.170, 0.632, 4.122)

SMILES: N#Cc1ccc(C[C@@H](C=O)c2ccco2)cc1

---

C1: at (-1.495, -2.312, 0.241)
C2: at (-0.604, -1.439, -0.598)
O3: at (-1.028, -0.735, -1.486)
C4: at (0.872, -1.513, -0.242)
S5: at (1.968, -0.355, -1.102)
S6: at (2.358, 1.053, 0.311)
C7: at (1.220, 2.414, -0.074)
C8: at (-0.252, 2.030, -0.156)
C9: at (-0.712, 1.303, 1.025)
N10: at (-1.062, 0.687, 1.940)
H11: at (-1.573, -1.862, 1.232)
H12: at (-1.069, -3.307, 0.358)
H13: at (-2.481, -2.369, -0.209)
H14: at (1.219, -2.519, -0.493)
H15: at (1.001, -1.387, 0.833)
H16: at (1.398, 3.127, 0.732)
H17: at (1.519, 2.876, -1.013)
H18: at (-0.861, 2.926, -0.279)
H19: at (-0.421, 1.385, -1.019)

SMILES: CC(=O)CSSCCC#N